Calculated conformers (isolated molecules, atoms numbered as in the SMILES, hydrogens last, ±0.004 eV)

CS[C@]1(CN)O[C@H](CC(=O)c2conn2)C[C@](N)(C(F)(F)F)O1

conformer	shape	energy above the lowest (eV)
1	C1-S2-C3-C4 177°; S2-C3-C4-N5 -68°; C3-C4-N5-H29 57°; O6-C7-C8-C9 70°; C7-C8-C9-O10 14°; S2 on C3 equatorial; C4 on C3 axial; C8 on C7 equatorial; N18 on C17 axial; C19 on C17 equatorial; hydrogen bond N5-H···O10 2.27 Å	0.000
2	C1-S2-C3-C4 -173°; S2-C3-C4-N5 -159°; C3-C4-N5-H29 72°; O6-C7-C8-C9 69°; C7-C8-C9-O10 18°; S2 on C3 equatorial; C4 on C3 axial; C8 on C7 equatorial; N18 on C17 axial; C19 on C17 equatorial; hydrogen bond N18-H···N5 2.13 Å	0.036
3	C1-S2-C3-C4 61°; S2-C3-C4-N5 60°; C3-C4-N5-H29 -58°; O6-C7-C8-C9 63°; C7-C8-C9-O10 33°	0.048
4	C1-S2-C3-C4 -171°; S2-C3-C4-N5 -60°; C3-C4-N5-H29 -70°; O6-C7-C8-C9 68°; C7-C8-C9-O10 16°; S2 on C3 equatorial; C4 on C3 axial; C8 on C7 equatorial; N18 on C17 axial; C19 on C17 equatorial	0.090

CS[C@]1(CN)OC[C@@](O)(C(C)(C)C)C[C@]1(N)CN

conformer	shape	energy above the lowest (eV)
1	C1-S2-C3-C4 52°; S2-C3-C4-N5 33°; C3-C4-N5-H24 166°; C7-C8-O9-H28 -69°; C7-C8-C10-C11 57°; S2 on C3 equatorial; C4 on C3 axial; O9 on C8 axial; C10 on C8 equatorial; N16 on C15 equatorial; C17 on C15 axial; hydrogen bond O9-H···N18 1.76 Å	0.000
2	C1-S2-C3-C4 54°; S2-C3-C4-N5 155°; C3-C4-N5-H24 61°; C7-C8-O9-H28 -73°; C7-C8-C10-C11 -61°; S2 on C3 equatorial; C4 on C3 axial; O9 on C8 axial; C10 on C8 equatorial; N16 on C15 equatorial; C17 on C15 axial; hydrogen bond O9-H···N18 1.76 Å	0.011
3	C1-S2-C3-C4 44°; S2-C3-C4-N5 45°; C3-C4-N5-H24 -174°; C7-C8-O9-H28 -32°; C7-C8-C10-C11 70°; S2 on C3 equatorial; C4 on C3 axial; O9 on C8 axial; C10 on C8 equatorial; N16 on C15 equatorial; C17 on C15 axial; hydrogen bond N5-H···N16 2.25 Å	0.024
4	C1-S2-C3-C4 120°; S2-C3-C4-N5 -72°; C3-C4-N5-H24 177°; C7-C8-O9-H28 -71°; C7-C8-C10-C11 61°; S2 on C3 equatorial; C4 on C3 axial; O9 on C8 axial; C10 on C8 equatorial; N16 on C15 equatorial; C17 on C15 axial; hydrogen bond O9-H···N18 1.78 Å; hydrogen bond N18-H···O6 2.27 Å	0.028
5	C1-S2-C3-C4 -84°; S2-C3-C4-N5 55°; C3-C4-N5-H24 -72°; C7-C8-O9-H28 -69°; C7-C8-C10-C11 60°; S2 on C3 equatorial; C4 on C3 axial; O9 on C8 axial; C10 on C8 equatorial; N16 on C15 equatorial; C17 on C15 axial; hydrogen bond O9-H···N18 1.74 Å; hydrogen bond N16-H···N5 2.15 Å	0.086

CS[C@]1(CN)OC[C@@](O)(C(C)(C)C)C[C@@]1(N)CN

conformer	shape	energy above the lowest (eV)
1	C1-S2-C3-C4 142°; S2-C3-C4-N5 -69°; C3-C4-N5-H24 -54°; C7-C8-O9-H28 -77°; C7-C8-C10-C11 -61°; S2 on C3 equatorial; C4 on C3 axial; O9 on C8 axial; C10 on C8 equatorial; N16 on C15 axial; C17 on C15 equatorial; hydrogen bond O9-H···N16 1.90 Å	0.000
2	C1-S2-C3-C4 141°; S2-C3-C4-N5 -70°; C3-C4-N5-H24 63°; C7-C8-O9-H28 -73°; C7-C8-C10-C11 -64°; S2 on C3 equatorial; C4 on C3 axial; O9 on C8 axial; C10 on C8 equatorial; N16 on C15 axial; C17 on C15 equatorial; hydrogen bond O9-H···N16 1.92 Å	0.040
3	C1-S2-C3-C4 139°; S2-C3-C4-N5 -69°; C3-C4-N5-H24 62°; C7-C8-O9-H28 -72°; C7-C8-C10-C11 176°; S2 on C3 equatorial; C4 on C3 axial; O9 on C8 axial; C10 on C8 equatorial; N16 on C15 axial; C17 on C15 equatorial; hydrogen bond O9-H···N16 1.92 Å	0.090
4	C1-S2-C3-C4 74°; S2-C3-C4-N5 47°; C3-C4-N5-H24 -70°; C7-C8-O9-H28 -77°; C7-C8-C10-C11 -64°; S2 on C3 equatorial; C4 on C3 axial; O9 on C8 axial; C10 on C8 equatorial; N16 on C15 axial; C17 on C15 equatorial; hydrogen bond O9-H···N16 1.88 Å	0.100
5	C1-S2-C3-C4 138°; S2-C3-C4-N5 -68°; C3-C4-N5-H24 62°; C7-C8-O9-H28 -163°; C7-C8-C10-C11 -51°; S2 on C3 equatorial; C4 on C3 axial; O9 on C8 axial; C10 on C8 equatorial; N16 on C15 axial; C17 on C15 equatorial; hydrogen bond N16-H···O9 2.19 Å	0.131

CS[C@]1(CN)OC[C@H](OC(F)(F)F)[C@]1(C#N)OC(F)(F)F

conformer	shape	energy above the lowest (eV)
1	C1-S2-C3-C4 72°; S2-C3-C4-N5 67°; C3-C4-N5-H27 170°; C7-C8-O9-C10 91°; C8-O9-C10-F11 -177°	0.000
2	C1-S2-C3-C4 -62°; S2-C3-C4-N5 -174°; C3-C4-N5-H27 90°; C7-C8-O9-C10 136°; C8-O9-C10-F11 56°	0.084
3	C1-S2-C3-C4 88°; S2-C3-C4-N5 -54°; C3-C4-N5-H27 -57°; C7-C8-O9-C10 91°; C8-O9-C10-F11 -176°	0.087
4	C1-S2-C3-C4 173°; S2-C3-C4-N5 69°; C3-C4-N5-H27 158°; C7-C8-O9-C10 96°; C8-O9-C10-F11 -59°	0.122